**Conformers, calculated (gas phase, atoms numbered as in the SMILES, hydrogens last, ±0.1 kcal/mol)**

CCCSSCOC

conformer: shape | relative energy (kcal/mol)
1: C1-C2-C3-S4 -179°; C2-C3-S4-S5 66°; C3-S4-S5-C6 83°; S4-S5-C6-O7 -71°; S5-C6-O7-C8 -69° | 0.00
2: C1-C2-C3-S4 -64°; C2-C3-S4-S5 -64°; C3-S4-S5-C6 -83°; S4-S5-C6-O7 72°; S5-C6-O7-C8 70° | 0.05
3: C1-C2-C3-S4 61°; C2-C3-S4-S5 68°; C3-S4-S5-C6 -99°; S4-S5-C6-O7 81°; S5-C6-O7-C8 71° | 0.44
4: C1-C2-C3-S4 -65°; C2-C3-S4-S5 -69°; C3-S4-S5-C6 95°; S4-S5-C6-O7 98°; S5-C6-O7-C8 -69° | 1.05
5: C1-C2-C3-S4 -67°; C2-C3-S4-S5 -178°; C3-S4-S5-C6 -85°; S4-S5-C6-O7 70°; S5-C6-O7-C8 70° | 1.10

CCCSSCP(C)C

1: C1-C2-C3-S4 179°; C2-C3-S4-S5 -68°; C3-S4-S5-C6 -88°; S4-S5-C6-P7 -94°; S5-C6-P7-C8 48° | 0.00
2: C1-C2-C3-S4 179°; C2-C3-S4-S5 -68°; C3-S4-S5-C6 -85°; S4-S5-C6-P7 -180°; S5-C6-P7-C8 50° | 0.02
3: C1-C2-C3-S4 63°; C2-C3-S4-S5 64°; C3-S4-S5-C6 -95°; S4-S5-C6-P7 -179°; S5-C6-P7-C8 50° | 0.03
4: C1-C2-C3-S4 -64°; C2-C3-S4-S5 -64°; C3-S4-S5-C6 -86°; S4-S5-C6-P7 -95°; S5-C6-P7-C8 -53° | 0.03
5: C1-C2-C3-S4 64°; C2-C3-S4-S5 64°; C3-S4-S5-C6 83°; S4-S5-C6-P7 180°; S5-C6-P7-C8 -50° | 0.05

CCCSSCS(C)(=O)=O

1: C1-C2-C3-S4 178°; C2-C3-S4-S5 -57°; C3-S4-S5-C6 -85°; S4-S5-C6-S7 98°; S5-C6-S7-C8 61° | 0.00
2: C1-C2-C3-S4 180°; C2-C3-S4-S5 177°; C3-S4-S5-C6 94°; S4-S5-C6-S7 -90°; S5-C6-S7-C8 -57° | 0.85
3: C1-C2-C3-S4 70°; C2-C3-S4-S5 -173°; C3-S4-S5-C6 96°; S4-S5-C6-S7 -88°; S5-C6-S7-C8 -57° | 1.11
4: C1-C2-C3-S4 -68°; C2-C3-S4-S5 174°; C3-S4-S5-C6 92°; S4-S5-C6-S7 -93°; S5-C6-S7-C8 -58° | 1.35
5: C1-C2-C3-S4 178°; C2-C3-S4-S5 67°; C3-S4-S5-C6 -93°; S4-S5-C6-S7 -96°; S5-C6-S7-C8 58° | 1.44

CCCSSC[N+](=O)[O-]

1: C1-C2-C3-S4 -179°; C2-C3-S4-S5 64°; C3-S4-S5-C6 89°; S4-S5-C6-N7 -75°; S5-C6-N7-O8 -73° | 0.00
2: C1-C2-C3-S4 63°; C2-C3-S4-S5 76°; C3-S4-S5-C6 -103°; S4-S5-C6-N7 82°; S5-C6-N7-O8 62° | 0.55
3: C1-C2-C3-S4 -180°; C2-C3-S4-S5 176°; C3-S4-S5-C6 89°; S4-S5-C6-N7 -79°; S5-C6-N7-O8 100° | 0.55
4: C1-C2-C3-S4 175°; C2-C3-S4-S5 65°; C3-S4-S5-C6 -103°; S4-S5-C6-N7 82°; S5-C6-N7-O8 -116° | 0.59
5: C1-C2-C3-S4 -69°; C2-C3-S4-S5 177°; C3-S4-S5-C6 -90°; S4-S5-C6-N7 75°; S5-C6-N7-O8 75° | 0.89

CCCSSCc1ccc(C(F)(F)F)cc1

1: C1-C2-C3-S4 62°; C2-C3-S4-S5 55°; C3-S4-S5-C6 89°; S4-S5-C6-C7 -60°; S5-C6-C7-C8 -70° | 0.00
2: C1-C2-C3-S4 -62°; C2-C3-S4-S5 -58°; C3-S4-S5-C6 -90°; S4-S5-C6-C7 60°; S5-C6-C7-C8 -104° | 0.01
3: C1-C2-C3-S4 178°; C2-C3-S4-S5 -178°; C3-S4-S5-C6 90°; S4-S5-C6-C7 -58°; S5-C6-C7-C8 100° | 0.03
4: C1-C2-C3-S4 -178°; C2-C3-S4-S5 177°; C3-S4-S5-C6 -90°; S4-S5-C6-C7 57°; S5-C6-C7-C8 -99° | 0.15
5: C1-C2-C3-S4 65°; C2-C3-S4-S5 175°; C3-S4-S5-C6 -91°; S4-S5-C6-C7 59°; S5-C6-C7-C8 78° | 0.88

CCCSSCc1ccc(C)cc1

1: C1-C2-C3-S4 178°; C2-C3-S4-S5 -59°; C3-S4-S5-C6 -87°; S4-S5-C6-C7 60°; S5-C6-C7-C8 70° | 0.00
2: C1-C2-C3-S4 62°; C2-C3-S4-S5 57°; C3-S4-S5-C6 88°; S4-S5-C6-C7 -59°; S5-C6-C7-C8 -71° | 0.26
3: C1-C2-C3-S4 -68°; C2-C3-S4-S5 -176°; C3-S4-S5-C6 -91°; S4-S5-C6-C7 59°; S5-C6-C7-C8 74° | 0.80
4: C1-C2-C3-S4 64°; C2-C3-S4-S5 88°; C3-S4-S5-C6 -105°; S4-S5-C6-C7 70°; S5-C6-C7-C8 -110° | 1.20
5: C1-C2-C3-S4 67°; C2-C3-S4-S5 -91°; C3-S4-S5-C6 -89°; S4-S5-C6-C7 62°; S5-C6-C7-C8 -102° | 1.35